Calculated tautomeric equilibria (gas phase, 298.15 K, ±0.03 eV)

tautomer A: tautomer B, ΔH (A to B) (eV), ΔG (A to B) (eV), B at equilibrium (%)
- C=C(O)Oc1cc(C#N)cc([N+](=O)[O-])c1: CC(=O)Oc1cc(C#N)cc([N+](=O)[O-])c1, -1.068, -1.101, >99
- C=C(O)Oc1cc(C(C)=O)cc(C2CC2)c1: CC(=O)Oc1cc(C(C)=O)cc(C2CC2)c1, -1.110, -1.125, >99
- C=C(O)c1cc(OC(C)=O)cc(C2CC2)c1: CC(=O)Oc1cc(C(C)=O)cc(C2CC2)c1, -0.540, -0.555, >99
- C=C(O)Oc1cc(C(=C)O)cc(C2CC2)c1: CC(=O)Oc1cc(C(C)=O)cc(C2CC2)c1, -1.641, -1.670, >99
- C=C(O)c1cc(C)cc(OC(C)=O)c1: CC(=O)Oc1cc(C)cc(C(C)=O)c1, -0.536, -0.548, >99
- C=C(O)Oc1cc(C)cc(C(=C)O)c1: CC(=O)Oc1cc(C)cc(C(C)=O)c1, -1.592, -1.629, >99
- C=C(O)Oc1cc(C)cc(C(C)=O)c1: CC(=O)Oc1cc(C)cc(C(C)=O)c1, -1.063, -1.084, >99